Electron affinities of radicals, computed (gas phase, 298.15 K, ±2 kJ/mol)

radical: anion, electron affinity (kJ/mol)
[NH]C(=O)CCCCCS: [NH-]C(=O)CCCCCS, 308.4
NC(=O)[CH]CCCCS: NC(=O)[CH-]CCCCS, 177.1
NC(=O)CCCCC[S]: NC(=O)CCCCC[S-], 257.4